Geometry of C(=CCc1cccs1)=Cc1ccccc1, C14H12S, computed (isolated molecules, Å, at the energy minimum)

27
C(=CCc1cccs1)=Cc1ccccc1 C14H12S
C 0.528 -0.688 1.820
C -0.511 1.631 -2.366
H -0.441 -3.371 -0.127
H 0.663 -1.050 5.188
H -1.799 -0.028 -1.939
H -0.070 -3.332 4.569
C 0.111 -1.974 1.460
C 0.215 -0.725 -1.969
C 0.097 -2.589 3.802
C 0.723 -0.360 3.152
H 0.134 4.705 -3.527
H 1.183 -0.650 -2.454
H -0.563 2.317 -4.404
H -0.423 -3.916 2.197
C 0.057 -1.553 -0.971
S -0.160 2.340 -0.836
C -0.014 3.845 -2.892
C 0.144 3.874 -1.538
C -0.388 2.555 -3.365
C -0.878 0.182 -2.483
H 0.423 4.707 -0.917
H 1.044 0.638 3.416
C -0.101 -2.918 2.466
C -0.113 -2.354 0.057
H 0.697 0.051 1.047
C 0.509 -1.309 4.150
H -1.065 -0.027 -3.537

Rotational constants (GHz): 1.224, 0.256, 0.216